**Calculated conformers of CC(=O)NCO[C@@H]1C[C@@H](OC[C@@H]2CCc3nccnc32)CCN1 (gas phase, atoms numbered as in the SMILES, hydrogens last, ±0.1 kcal/mol)**

conformer: shape | relative energy (kcal/mol)
- 1: C1-C2-N4-C5 168°; C2-N4-C5-O6 -92°; N4-C5-O6-C7 170°; C5-O6-C7-C8 -174°; C8-C9-O10-C11 -81°; O6 on C7 equatorial; O10 on C9 axial | 0.00
- 2: C1-C2-N4-C5 -21°; C2-N4-C5-O6 -71°; N4-C5-O6-C7 -88°; C5-O6-C7-C8 -176°; C8-C9-O10-C11 -69°; O6 on C7 equatorial; O10 on C9 axial | 2.55
- 3: C1-C2-N4-C5 -169°; C2-N4-C5-O6 132°; N4-C5-O6-C7 -53°; C5-O6-C7-C8 -140°; C8-C9-O10-C11 -101°; O6 on C7 equatorial; O10 on C9 axial | 3.01
- 4: C1-C2-N4-C5 -170°; C2-N4-C5-O6 89°; N4-C5-O6-C7 173°; C5-O6-C7-C8 -173°; C8-C9-O10-C11 -157°; O6 on C7 equatorial; O10 on C9 axial | 3.32
- 5: C1-C2-N4-C5 169°; C2-N4-C5-O6 -98°; N4-C5-O6-C7 -84°; C5-O6-C7-C8 -168°; C8-C9-O10-C11 -72°; O6 on C7 equatorial; O10 on C9 axial | 3.59